Enthalpies of homolysis, calculated (isolated molecules, 298.15 K, machine-learned potential, ±0.02 eV):

C=C=CN

| bond | radicals formed | enthalpy of homolysis (eV) |
| --- | --- | --- |
| C-H | C=C=[C]N + [H] | 3.865 |
| N-H | C=C=C[NH] + [H] | 3.783 |
| C-H | [CH]=C=CN + [H] | 3.688 |
| C-N | [CH]=C=C + [NH2] | 3.342 |

CC(=O)NCC(=N)c1ccc([N+](=O)[O-])cc1

| bond | radicals formed | enthalpy of homolysis (eV) |
| --- | --- | --- |
| C-H | CC(=O)NCC(=N)c1c[c]c([N+](=O)[O-])cc1 + [H] | 5.018 |
| C-H | CC(=O)NCC(=N)c1[c]cc([N+](=O)[O-])cc1 + [H] | 4.857 |
| N-H | CC(=O)[N]CC(=N)c1ccc([N+](=O)[O-])cc1 + [H] | 4.678 |
| C-C | CC(=O)NC[C]=N + O=[N+]([O-])c1cc[c]cc1 | 4.464 |
| C-H | [CH2]C(=O)NCC(=N)c1ccc([N+](=O)[O-])cc1 + [H] | 4.278 |
| C-N | C[C]=O + [NH]CC(=N)c1ccc([N+](=O)[O-])cc1 | 4.138 |
| N-H | CC(=O)NCC(=[N])c1ccc([N+](=O)[O-])cc1 + [H] | 3.975 |
| C-C | [CH3] + N=C(CN[C]=O)c1ccc([N+](=O)[O-])cc1 | 3.849 |
| C-N | CC([NH])=O + [CH2]C(=N)c1ccc([N+](=O)[O-])cc1 | 3.753 |
| C-C | [CH2]NC(C)=O + N=[C]c1ccc([N+](=O)[O-])cc1 | 3.529 |
| C-H | CC(=O)N[CH]C(=N)c1ccc([N+](=O)[O-])cc1 + [H] | 3.415 |
| C-N | CC(=O)NCC(=N)c1cc[c]cc1 + O=[N+][O-] | 3.119 |

CC(C)(C)CN=CCCc1ccccc1

| bond | radicals formed | enthalpy of homolysis (eV) |
| --- | --- | --- |
| C-H | CC(C)(C)CN=CCCc1cc[c]cc1 + [H] | 4.897 |
| C-H | CC(C)(C)CN=CCCc1c[c]ccc1 + [H] | 4.880 |
| C-H | CC(C)(C)CN=CCCc1[c]cccc1 + [H] | 4.874 |
| C-C | [CH2]CC=NCC(C)(C)C + [c]1ccccc1 | 4.499 |
| C-H | [CH2]C(C)(C)CN=CCCc1ccccc1 + [H] | 4.445 |
| C-H | CC(C)(C)CN=[C]CCc1ccccc1 + [H] | 4.190 |
| C-C | [CH]=NCC(C)(C)C + [CH2]Cc1ccccc1 | 3.970 |
| C-C | [CH3] + C[C](C)CN=CCCc1ccccc1 | 3.837 |
| C-H | CC(C)(C)[CH]N=CCCc1ccccc1 + [H] | 3.815 |
| C-H | CC(C)(C)CN=CC[CH]c1ccccc1 + [H] | 3.807 |
| C-H | CC(C)(C)CN=C[CH]Cc1ccccc1 + [H] | 3.798 |
| C-N | [CH2]C(C)(C)C + [N]=CCCc1ccccc1 | 3.365 |
| C-C | C[C](C)C + [CH2]N=CCCc1ccccc1 | 3.362 |
| C-C | [CH2]C=NCC(C)(C)C + [CH2]c1ccccc1 | 2.921 |

NCc1cccc(C(=O)NCS)c1

| bond | radicals formed | enthalpy of homolysis (eV) |
| --- | --- | --- |
| C-H | NCc1c[c]cc(C(=O)NCS)c1 + [H] | 4.890 |
| C-H | NCc1[c]ccc(C(=O)NCS)c1 + [H] | 4.887 |
| C-H | NCc1cc[c]c(C(=O)NCS)c1 + [H] | 4.827 |
| C-H | NCc1[c]c(C(=O)NCS)ccc1 + [H] | 4.825 |
| N-H | NCc1cccc(C(=O)[N]CS)c1 + [H] | 4.610 |
| C-C | NCc1c[c]ccc1 + O=[C]NCS | 4.465 |
| N-H | [NH]Cc1cccc(C(=O)NCS)c1 + [H] | 4.364 |
| C-N | NCc1cccc([C]=O)c1 + [NH]CS | 4.183 |
| C-C | [CH2]N + O=C(NCS)c1c[c]ccc1 | 4.161 |
| C-H | NCc1cccc(C(=O)N[CH]S)c1 + [H] | 3.988 |
| C-N | [NH]C(=O)c1cccc(CN)c1 + [CH2]S | 3.876 |
| S-H | NCc1cccc(C(=O)NC[S])c1 + [H] | 3.842 |
| C-H | N[CH]c1cccc(C(=O)NCS)c1 + [H] | 3.488 |
| C-N | [NH2] + [CH2]c1cccc(C(=O)NCS)c1 | 3.200 |
| C-S | [CH2]NC(=O)c1cccc(CN)c1 + [SH] | 2.977 |

CC(=O)Oc1ccncc1CN

| bond | radicals formed | enthalpy of homolysis (eV) |
| --- | --- | --- |
| C-H | CC(=O)Oc1[c]cncc1CN + [H] | 4.981 |
| C-H | CC(=O)Oc1c[c]ncc1CN + [H] | 4.684 |
| C-H | CC(=O)Oc1ccn[c]c1CN + [H] | 4.637 |
| N-H | CC(=O)Oc1ccncc1C[NH] + [H] | 4.379 |
| C-O | CC([O])=O + NCc1[c]ccnc1 | 4.368 |
| C-H | [CH2]C(=O)Oc1ccncc1CN + [H] | 4.303 |
| C-C | CC(=O)Oc1[c]cncc1 + [CH2]N | 4.240 |
| C-C | [CH3] + NCc1cnccc1O[C]=O | 4.087 |
| C-H | CC(=O)Oc1ccncc1[CH]N + [H] | 3.540 |
| C-O | C[C]=O + NCc1cnccc1[O] | 3.465 |
| C-N | [CH2]c1cnccc1OC(C)=O + [NH2] | 3.240 |

CS(=O)(=O)CC([SiH3])CO

| bond | radicals formed | enthalpy of homolysis (eV) |
| --- | --- | --- |
| O-H | CS(=O)(=O)CC([SiH3])C[O] + [H] | 4.622 |
| C-H | [CH2]S(=O)(=O)CC([SiH3])CO + [H] | 4.564 |
| C-H | CS(=O)(=O)[CH]C([SiH3])CO + [H] | 4.246 |
| C-O | [CH2]C([SiH3])CS(C)(=O)=O + [OH] | 4.113 |
| C-H | CS(=O)(=O)CC([SiH3])[CH]O + [H] | 4.096 |
| C-H | CS(=O)(=O)C[C]([SiH3])CO + [H] | 4.034 |
| Si-H | CS(=O)(=O)CC([SiH2])CO + [H] | 4.014 |
| C-C | [CH2]S(C)(=O)=O + OC[CH][SiH3] | 3.901 |
| C-C | CS(=O)(=O)C[CH][SiH3] + [CH2]O | 3.612 |
| C-Si | CS(=O)(=O)C[CH]CO + [SiH3] | 3.516 |
| C-S | [CH3] + O=[S](=O)CC([SiH3])CO | 3.146 |
| C-S | C[S](=O)=O + [CH2]C([SiH3])CO | 3.093 |

Cc1cccc(C(=O)CC(C)C)c1

| bond | radicals formed | enthalpy of homolysis (eV) |
| --- | --- | --- |
| C-H | Cc1c[c]cc(C(=O)CC(C)C)c1 + [H] | 4.885 |
| C-H | Cc1[c]ccc(C(=O)CC(C)C)c1 + [H] | 4.883 |
| C-H | Cc1cc[c]c(C(=O)CC(C)C)c1 + [H] | 4.854 |
| C-H | Cc1[c]c(C(=O)CC(C)C)ccc1 + [H] | 4.836 |
| C-C | [CH3] + CC(C)CC(=O)c1c[c]ccc1 | 4.481 |
| C-H | [CH2]C(C)CC(=O)c1cccc(C)c1 + [H] | 4.411 |
| C-C | Cc1c[c]ccc1 + CC(C)C[C]=O | 4.237 |
| C-H | C[C](C)CC(=O)c1cccc(C)c1 + [H] | 4.191 |
| C-H | Cc1cccc(C(=O)[CH]C(C)C)c1 + [H] | 3.998 |
| C-H | [CH2]c1cccc(C(=O)CC(C)C)c1 + [H] | 3.896 |
| C-C | C[CH]CC(=O)c1cccc(C)c1 + [CH3] | 3.830 |
| C-C | Cc1cccc([C]=O)c1 + [CH2]C(C)C | 3.657 |
| C-C | [CH2]C(=O)c1cccc(C)c1 + C[CH]C | 3.592 |

CC(=O)OCCCCS(C)(=O)=O

| bond | radicals formed | enthalpy of homolysis (eV) |
| --- | --- | --- |
| C-H | [CH2]S(=O)(=O)CCCCOC(C)=O + [H] | 4.522 |
| C-O | C[C]=O + CS(=O)(=O)CCCC[O] | 4.383 |
| C-H | CC(=O)O[CH]CCCS(C)(=O)=O + [H] | 4.319 |
| C-H | CC(=O)OCCC[CH]S(C)(=O)=O + [H] | 4.317 |
| C-H | CC(=O)OCC[CH]CS(C)(=O)=O + [H] | 4.290 |
| C-H | CC(=O)OC[CH]CCS(C)(=O)=O + [H] | 4.290 |
| C-H | [CH2]C(=O)OCCCCS(C)(=O)=O + [H] | 4.256 |
| C-C | [CH3] + CS(=O)(=O)CCCCO[C]=O | 4.100 |
| C-C | [CH2]CCOC(C)=O + [CH2]S(C)(=O)=O | 4.063 |
| C-C | [CH2]OC(C)=O + [CH2]CCS(C)(=O)=O | 3.928 |
| C-C | [CH2]COC(C)=O + [CH2]CS(C)(=O)=O | 3.919 |
| C-O | CC([O])=O + [CH2]CCCS(C)(=O)=O | 3.911 |
| C-S | [CH2]CCCOC(C)=O + C[S](=O)=O | 3.169 |
| C-S | CC(=O)OCCCC[S](=O)=O + [CH3] | 3.136 |